**Calculated proton affinities of NC(=O)c1c[nH]c(=O)nc1N (isolated molecules, 298.15 K, ±2 kJ/mol)**

| ion formed | atom | proton affinity (kJ/mol) |
| --- | --- | --- |
| NC(=O)c1c[nH]c(=O)[nH+]c1N | N | 952 |
| NC(=O)c1c[nH]c(=O)nc1[NH3+] | N | 858 |
| NC(=[OH+])c1c[nH]c(=O)nc1N | O | 856 |